# Electron affinities of radicals, computed (isolated molecules, 298.15 K, from a machine-learned potential, ±0.5 kcal/mol)

radical: anion; electron affinity (kcal/mol)
- [CH2]C(=O)NC1CCN(S(C)(=O)=O)C(=O)C1: [CH2-]C(=O)NC1CCN(S(C)(=O)=O)C(=O)C1; 49.0
- CC(=O)[N]C1CCN(S(C)(=O)=O)C(=O)C1: CC(=O)[N-]C1CCN(S(C)(=O)=O)C(=O)C1; 80.5
- [CH2]S(=O)(=O)N1CCC(NC(C)=O)CC1=O: [CH2-]S(=O)(=O)N1CCC(NC(C)=O)CC1=O; 66.7
- CC(=O)NC1[CH]C(=O)N(S(C)(=O)=O)CC1: CC(=O)NC1[CH-]C(=O)N(S(C)(=O)=O)CC1; 61.8
- [S]COc1cccc(Br)c1: [S-]COc1cccc(Br)c1; 62.5
- O=S(=O)([CH]CO)NCS: O=S(=O)([CH-]CO)NCS; 59.3
- O=S(=O)(CCO)[N]CS: O=S(=O)(CCO)[N-]CS; 80.6
- O=S(=O)(CCO)NC[S]: O=S(=O)(CCO)NC[S-]; 75.0
- [NH]C(=O)CC(=O)c1cccc(S)c1: [NH-]C(=O)CC(=O)c1cccc(S)c1; 79.5
- NC(=O)[CH]C(=O)c1cccc(S)c1: NC(=O)[CH-]C(=O)c1cccc(S)c1; 71.4
- NC(=O)CC(=O)c1cccc([S])c1: NC(=O)CC(=O)c1cccc([S-])c1; 65.8
- C=CC1OC(CC[O])CCC1Cl: C=CC1OC(CC[O-])CCC1Cl; 51.4
- CCC([O])CC(=O)CF: CCC([O-])CC(=O)CF; 62.0
- CCC(O)[CH]C(=O)CF: CCC(O)[CH-]C(=O)CF; 57.2
- CCC(O)CC(=O)[CH]F: CCC(O)CC(=O)[CH-]F; 50.8
- [CH2]C(=O)NCCCS: [CH2-]C(=O)NCCCS; 37.4
- CC(=O)[N]CCCS: CC(=O)[N-]CCCS; 69.8
- CC(=O)NCCC[S]: CC(=O)NCCC[S-]; 61.1
- [CH2]C(=O)Nc1ccc2ccc(S(C)(=O)=O)cc2n1: [CH2-]C(=O)Nc1ccc2ccc(S(C)(=O)=O)cc2n1; 57.7
- CC(=O)[N]c1ccc2ccc(S(C)(=O)=O)cc2n1: CC(=O)[N-]c1ccc2ccc(S(C)(=O)=O)cc2n1; 79.5
- [CH2]S(=O)(=O)c1ccc2ccc(NC(C)=O)nc2c1: [CH2-]S(=O)(=O)c1ccc2ccc(NC(C)=O)nc2c1; 59.1
- [C]#CCC=[N+]=[N-]: [C-]#CCC=[N+]=[N-]; 72.3